Geometry of C#C[C@@]1(O)CC[C@@H](S(C)(=O)=O)[C@H](/C=N/O)[C@@H]1N(C)C, C12H20N2O4S (computed, isolated molecules, Å, at the energy minimum)

39
C#C[C@@]1(O)CC[C@@H](S(C)(=O)=O)[C@H](/C=N/O)[C@@H]1N(C)C C12H20N2O4S
O 0.984 -0.939 -3.916
H 1.484 3.049 -0.222
H 2.750 0.383 0.196
C -2.847 0.138 -0.498
C 0.245 -3.680 0.982
H -3.003 -0.240 0.511
N 0.381 -1.260 -2.690
H 2.043 1.902 1.999
C 1.288 -1.132 0.477
C -0.592 0.600 0.212
H -0.605 -1.407 -0.518
H -0.734 2.342 -1.842
H -0.140 -4.330 1.763
O 1.807 -2.473 2.663
H 0.663 -1.636 -4.494
O 1.099 2.206 -0.477
H 0.821 0.757 2.538
C -0.875 3.743 1.852
H 1.314 0.454 -2.031
H -0.525 -3.485 0.241
H -1.433 0.907 -2.616
H -2.479 2.224 -2.077
H -0.989 0.220 1.154
H 1.131 -4.115 0.529
C -1.578 1.661 -1.832
H 2.877 -0.436 1.749
H -1.361 4.557 2.330
H -3.757 0.643 -0.821
S 0.690 -2.182 1.810
C 0.377 1.708 0.659
C 1.371 1.110 1.665
C 0.141 -0.615 -0.420
N -1.754 1.090 -0.506
C 0.677 -0.395 -1.804
C -0.359 2.807 1.296
O -0.508 -1.625 2.379
C 2.174 -0.017 1.031
H 1.909 -1.821 -0.102
H -2.687 -0.717 -1.173

Rotational constants (GHz): 0.406, 0.319, 0.245